**Conformers, computed (gas phase, atoms numbered as in the SMILES, hydrogens last, machine-learned potential, ±0.1 kcal/mol)**

**C#CC[C@H]1COC(=O)[C@H]1c1cccs1**

| conformer | shape | energy above the lowest (kcal/mol) |
| --- | --- | --- |
| 1 | C2-C3-C4-C5 65°; C7-C9-C10-C11 13° | 0.00 |
| 2 | C2-C3-C4-C5 65°; C7-C9-C10-C11 -169° | 0.74 |
| 3 | C2-C3-C4-C5 60°; C7-C9-C10-C11 33° | 0.89 |
| 4 | C2-C3-C4-C5 -52°; C7-C9-C10-C11 20° | 1.14 |
| 5 | C2-C3-C4-C5 176°; C7-C9-C10-C11 -140° | 1.29 |

**OB(O)C[C@H](Cl)c1cccs1**

| conformer | shape | energy above the lowest (kcal/mol) |
| --- | --- | --- |
| 1 | H12-O1-B2-O3 -176°; O1-B2-O3-H13 3°; O1-B2-C4-C5 30°; B2-C4-C5-Cl6 -64°; C4-C5-C7-C8 -134° | 0.00 |
| 2 | H12-O1-B2-O3 177°; O1-B2-O3-H13 -2°; O1-B2-C4-C5 -22°; B2-C4-C5-Cl6 -176°; C4-C5-C7-C8 -128° | 0.06 |
| 3 | H12-O1-B2-O3 176°; O1-B2-O3-H13 179°; O1-B2-C4-C5 -21°; B2-C4-C5-Cl6 -175°; C4-C5-C7-C8 -128° | 2.42 |

**COC(=O)[C@H]1CCN(C#N)C1**

| conformer | shape | energy above the lowest (kcal/mol) |
| --- | --- | --- |
| 1 | C1-O2-C3-O4 -1°; O2-C3-C5-C6 180° | 0.00 |
| 2 | C1-O2-C3-O4 -1°; O2-C3-C5-C6 -178° | 0.00 |
| 3 | C1-O2-C3-O4 1°; O2-C3-C5-C6 82° | 0.15 |
| 4 | C1-O2-C3-O4 0°; O2-C3-C5-C6 107° | 0.37 |
| 5 | C1-O2-C3-O4 0°; O2-C3-C5-C6 -178° | 0.44 |

**C#Cc1nnc(C(C)(C)C)cc1Oc1ccnc2c1CC2**

| conformer | shape | energy above the lowest (kcal/mol) |
| --- | --- | --- |
| 1 | N5-C6-C7-C8 -179°; C11-C12-O13-C14 -116°; C12-O13-C14-C15 -171° | 0.00 |
| 2 | N5-C6-C7-C8 -178°; C11-C12-O13-C14 -119°; C12-O13-C14-C15 -169° | 0.03 |
| 3 | N5-C6-C7-C8 56°; C11-C12-O13-C14 -37°; C12-O13-C14-C15 151° | 0.50 |

**CN(C)C[P@H]c1ccc(N)cc1**

| conformer | shape | energy above the lowest (kcal/mol) |
| --- | --- | --- |
| 1 | C1-N2-C4-P5 -76°; N2-C4-P5-C6 -84°; C4-P5-C6-C7 -102°; C8-C9-N10-H24 -157° | 0.00 |
| 2 | C1-N2-C4-P5 -76°; N2-C4-P5-C6 -83°; C4-P5-C6-C7 -95°; C8-C9-N10-H24 156° | 0.03 |
| 3 | C1-N2-C4-P5 -165°; N2-C4-P5-C6 176°; C4-P5-C6-C7 -73°; C8-C9-N10-H24 -26° | 0.06 |
| 4 | C1-N2-C4-P5 59°; N2-C4-P5-C6 -96°; C4-P5-C6-C7 -60°; C8-C9-N10-H24 -157° | 0.21 |
| 5 | C1-N2-C4-P5 65°; N2-C4-P5-C6 -179°; C4-P5-C6-C7 105°; C8-C9-N10-H24 157° | 0.42 |

**OC[C@H](S)c1n[nH]nc1CCC[C@@]12CCc3nn[nH]c3[C@H]1CC2**

| conformer | shape | energy above the lowest (kcal/mol) |
| --- | --- | --- |
| 1 | H24-O1-C2-C3 -71°; O1-C2-C3-S4 -177°; C2-C3-S4-H28 67°; C2-C3-C5-N6 6°; N8-C9-C10-C11 -36°; hydrogen bond O1-H···N6 2.25 Å | 0.00 |
| 2 | H24-O1-C2-C3 -71°; O1-C2-C3-S4 178°; C2-C3-S4-H28 160°; C2-C3-C5-N6 40°; N8-C9-C10-C11 -93°; hydrogen bond N19-H···O1 2.02 Å | 0.59 |
| 3 | H24-O1-C2-C3 67°; O1-C2-C3-S4 61°; C2-C3-S4-H28 -48°; C2-C3-C5-N6 14°; N8-C9-C10-C11 -9°; hydrogen bond O1-H···N6 2.12 Å | 1.82 |
| 4 | H24-O1-C2-C3 52°; O1-C2-C3-S4 56°; C2-C3-S4-H28 56°; C2-C3-C5-N6 40°; N8-C9-C10-C11 104°; hydrogen bond O1-H···N6 2.09 Å | 2.93 |
| 5 | H24-O1-C2-C3 -171°; O1-C2-C3-S4 -170°; C2-C3-S4-H28 -174°; C2-C3-C5-N6 89°; N8-C9-C10-C11 69° | 3.58 |